Electron affinities of radicals (computed, gas phase, 298.15 K, from a machine-learned potential, ±2 kJ/mol):

radical	anion	electron affinity (kJ/mol)
O=C(O)[CH]CCCCBr	O=C(O)[CH-]CCCCBr	187.0
[O]C(=O)CCCCCBr	O=C([O-])CCCCCBr	342.7
FC(F)(F)OC1=N[N]C=N1	FC(F)(F)Oc1nc[n-]n1	358.7